Geometry, computed (isolated molecules, Å, at the energy minimum)

**CC(C)[C@H]1O[C@](O)(SCC(F)F)[C@@H](N(C)C)[C@@H]1[N+](=O)[O-], C11H20F2N2O4S**

Rotational constants (GHz): 0.420, 0.233, 0.180

40
CC(C)[C@H]1O[C@](O)(SCC(F)F)[C@@H](N(C)C)[C@@H]1[N+](=O)[O-] C11H20F2N2O4S
H 1.867 -1.589 -2.918
C -1.053 -0.661 0.408
H 0.574 0.563 -3.314
H 0.932 1.682 4.331
C 0.816 1.758 3.251
H -0.807 -1.547 1.008
C 2.609 -1.011 -2.366
H 0.807 1.956 -2.242
H -0.781 -0.201 -1.709
H -2.978 -2.384 -0.469
H 1.578 -0.897 0.099
C 2.130 2.216 2.667
H 2.126 2.304 1.585
S 0.280 0.139 2.674
H 3.081 -1.667 -1.636
N -0.220 -2.181 -1.409
H -3.012 -1.748 1.908
C -3.114 -0.698 1.607
O -0.565 -2.392 -2.563
O 0.214 -3.021 -0.638
N -2.491 -0.457 0.302
F 2.433 3.433 3.201
O -1.236 1.675 1.137
F 3.129 1.370 3.027
C -0.378 0.607 1.040
H -2.020 1.413 0.621
C 1.306 1.117 -2.724
H 3.370 -0.697 -3.079
H 2.046 1.512 -3.418
C -3.123 -1.319 -0.693
C 1.062 -0.193 -0.565
H 2.783 0.781 -1.216
H -2.742 -1.115 -1.689
O 0.674 0.966 0.157
C -0.311 -0.775 -0.917
H -4.191 -1.114 -0.692
H 0.042 2.489 3.027
H -4.172 -0.451 1.545
H -2.648 -0.074 2.365
C 1.985 0.213 -1.703

**CC(C)[C@H]1O[C@H]2[C@H](CCC[C@@H]2N)C[C@@H]1F, C12H22FNO**

Rotational constants (GHz): 1.013, 0.419, 0.353

37
CC(C)[C@H]1O[C@H]2[C@H](CCC[C@@H]2N)C[C@@H]1F C12H22FNO
H -1.574 1.593 1.807
C 0.324 0.797 -0.969
C -0.848 -3.592 0.911
H -1.515 1.788 -0.632
N 2.529 -0.025 -1.490
C -0.562 1.689 -0.102
H 3.374 2.142 -0.129
C -0.924 -2.606 -0.249
C -2.308 -2.610 -0.886
C 0.049 3.082 0.055
O -0.229 -0.514 -1.089
H 0.484 -1.300 0.701
H -2.514 -3.588 -1.319
H 0.046 0.907 1.837
C 1.779 0.758 -0.515
H 0.137 -3.585 1.377
H 1.828 0.330 0.495
H -1.041 -4.602 0.550
H 0.327 1.176 -1.994
H -0.556 3.667 0.750
H 2.310 2.603 -1.447
H -2.384 -0.317 0.486
H -3.083 -2.413 -0.143
C -0.454 -1.204 0.138
C -1.413 -0.376 0.981
H 0.005 3.592 -0.911
C -0.857 1.006 1.231
H -2.381 -1.865 -1.676
H -1.583 -3.359 1.679
F -1.614 -1.009 2.208
H 2.071 -0.916 -1.636
H -0.204 -2.922 -1.009
H 3.466 -0.211 -1.157
H 1.570 2.629 1.524
C 2.328 2.176 -0.441
C 1.505 3.034 0.511
H 1.911 4.045 0.554

**CC(C)[C@H]1O[C@H]2[C@@H](CCC[C@@H]2N)C[C@@H]1F, C12H22FNO**

Rotational constants (GHz): 0.919, 0.447, 0.328

37
CC(C)[C@H]1O[C@H]2[C@@H](CCC[C@@H]2N)C[C@@H]1F C12H22FNO
H 2.633 0.674 1.775
C 1.032 1.775 2.676
C 0.811 -0.174 1.121
H -0.770 2.972 -1.756
C 1.655 0.462 2.218
N -1.221 2.626 -0.916
H -0.397 -1.143 -3.243
H -1.073 -1.368 -0.294
H -0.587 2.824 -0.152
H 0.042 1.596 3.100
H 2.421 0.012 4.179
H -3.129 1.368 -2.276
H 0.870 -2.892 -0.930
H 1.645 2.239 3.449
H -0.198 -0.356 1.516
C -0.099 0.391 -1.034
F 0.803 -2.515 1.450
C -0.368 -1.106 -1.092
O 0.770 0.748 0.043
H -3.045 -1.032 -1.726
C 0.944 -1.811 -0.807
C -1.053 -1.424 -2.412
H 0.870 -0.751 3.829
H -1.984 0.864 -0.150
H 0.930 2.476 1.851
C 1.836 -0.480 3.402
H -1.234 -2.497 -2.493
H 2.435 -1.580 0.758
H 0.454 0.672 -1.941
C -2.369 -0.652 -2.497
H -2.856 -0.832 -3.457
H 2.345 -1.402 3.128
H 1.715 -1.447 -1.489
H -1.607 1.256 -3.142
C -2.171 0.849 -2.294
C 1.353 -1.523 0.630
C -1.400 1.184 -1.020

**CC(C)[C@H]1O[C@@H]2[C@H](CCC[C@@H]2N)C[C@@H]1F, C12H22FNO**

Rotational constants (GHz): 0.970, 0.423, 0.334

37
CC(C)[C@H]1O[C@@H]2[C@H](CCC[C@@H]2N)C[C@@H]1F C12H22FNO
H -4.329 0.224 -1.193
H -3.196 0.310 -3.409
C 0.834 0.255 -0.101
H 3.921 0.619 2.256
H -3.588 -0.548 0.201
C -2.236 0.179 -2.911
H 1.454 -0.190 -0.895
C 2.881 0.676 1.931
H -1.755 -1.456 0.958
H 2.393 -1.355 2.510
C -3.381 0.052 -0.685
F -1.552 -3.060 -0.234
H 2.306 1.109 2.750
H -1.558 -0.315 -3.608
H 0.946 -2.499 0.028
H -2.991 1.016 -0.362
C 0.905 -0.642 1.127
O -0.501 0.368 -0.576
C -1.065 -1.827 0.198
C -2.401 -0.633 -1.631
C 0.319 -2.005 0.777
H -2.792 -1.619 -1.890
H 2.963 -1.194 0.857
H 1.358 2.188 -0.793
H 0.278 -2.652 1.655
H -0.375 -1.323 -1.747
H 0.746 3.275 1.261
C -1.041 -0.878 -0.992
H -1.831 1.165 -2.687
H -0.476 2.305 0.792
C 2.772 1.583 0.708
C 2.343 -0.718 1.625
C 1.346 1.660 0.168
H 3.117 2.591 0.948
H 3.424 1.208 -0.085
N 0.472 2.308 1.145
H 0.292 -0.173 1.902